Computed conformers (gas phase, atoms numbered as in the SMILES, hydrogens last, ±0.1 kcal/mol):

N#Cc1ccc(CC(=O)O/N=C/CO)cc1

conformer	shape	ΔE (kcal/mol)
1	C5-C6-C7-C8 -114°; C6-C7-C8-O9 -88°; C7-C8-O10-N11 -175°; C8-O10-N11-C12 180°; N11-C12-C13-O14 0°; hydrogen bond O14-H···N11 2.08 Å	0.00
2	C5-C6-C7-C8 -110°; C6-C7-C8-O9 -89°; C7-C8-O10-N11 -176°; C8-O10-N11-C12 179°; N11-C12-C13-O14 -2°; hydrogen bond O14-H···N11 2.08 Å	0.00
3	C5-C6-C7-C8 -65°; C6-C7-C8-O9 82°; C7-C8-O10-N11 175°; C8-O10-N11-C12 175°; N11-C12-C13-O14 -1°; hydrogen bond O14-H···N11 2.08 Å	0.03
4	C5-C6-C7-C8 -135°; C6-C7-C8-O9 -107°; C7-C8-O10-N11 -3°; C8-O10-N11-C12 179°; N11-C12-C13-O14 2°	0.25
5	C5-C6-C7-C8 -113°; C6-C7-C8-O9 -100°; C7-C8-O10-N11 8°; C8-O10-N11-C12 -165°; N11-C12-C13-O14 -3°	0.62

N#Cc1ccc(CC(=O)O/N=C\CO)cc1

conformer	shape	ΔE (kcal/mol)
1	C5-C6-C7-C8 -121°; C6-C7-C8-O9 -101°; C7-C8-O10-N11 5°; C8-O10-N11-C12 -175°; N11-C12-C13-O14 -61°	0.00
2	C5-C6-C7-C8 62°; C6-C7-C8-O9 -98°; C7-C8-O10-N11 2°; C8-O10-N11-C12 -175°; N11-C12-C13-O14 60°	0.14
3	C5-C6-C7-C8 -123°; C6-C7-C8-O9 -100°; C7-C8-O10-N11 3°; C8-O10-N11-C12 -177°; N11-C12-C13-O14 -176°	0.46

COC(=O)CC(C)(C)C#N

conformer	shape	ΔE (kcal/mol)
1	C1-O2-C3-O4 0°; O2-C3-C5-C6 -180°; C3-C5-C6-C7 63°	0.00
2	C1-O2-C3-O4 0°; O2-C3-C5-C6 -106°; C3-C5-C6-C7 54°	0.34
3	C1-O2-C3-O4 -3°; O2-C3-C5-C6 -102°; C3-C5-C6-C7 -65°	0.40
4	C1-O2-C3-O4 0°; O2-C3-C5-C6 -108°; C3-C5-C6-C7 175°	1.71
5	C1-O2-C3-O4 180°; O2-C3-C5-C6 -180°; C3-C5-C6-C7 63°	7.40

CC(C)c1c(CO)cnc(Cl)c1CO

conformer	shape	ΔE (kcal/mol)
1	C1-C2-C4-C5 -121°; C4-C5-C6-O7 -64°; C5-C6-O7-H24 -59°; C10-C12-C13-O14 76°; C12-C13-O14-H28 -69°	0.00
2	C1-C2-C4-C5 108°; C4-C5-C6-O7 -66°; C5-C6-O7-H24 -178°; C10-C12-C13-O14 77°; C12-C13-O14-H28 -68°	0.75
3	C1-C2-C4-C5 36°; C4-C5-C6-O7 59°; C5-C6-O7-H24 61°; C10-C12-C13-O14 -84°; C12-C13-O14-H28 67°	1.22
4	C1-C2-C4-C5 -123°; C4-C5-C6-O7 -176°; C5-C6-O7-H24 -179°; C10-C12-C13-O14 78°; C12-C13-O14-H28 -67°	1.69
5	C1-C2-C4-C5 47°; C4-C5-C6-O7 158°; C5-C6-O7-H24 -64°; C10-C12-C13-O14 -92°; C12-C13-O14-H28 66°	2.23

COC(=O)[C@H]1CO[C@H]1CCO

conformer	shape	ΔE (kcal/mol)
1	C1-O2-C3-O4 -1°; O2-C3-C5-C6 -177°; O7-C8-C9-C10 -58°; C8-C9-C10-O11 72°; C9-C10-O11-H23 -45°; hydrogen bond O11-H···O7 1.99 Å	0.00
2	C1-O2-C3-O4 0°; O2-C3-C5-C6 26°; O7-C8-C9-C10 -59°; C8-C9-C10-O11 72°; C9-C10-O11-H23 -46°; hydrogen bond O11-H···O7 1.99 Å	0.99
3	C1-O2-C3-O4 1°; O2-C3-C5-C6 28°; O7-C8-C9-C10 42°; C8-C9-C10-O11 -72°; C9-C10-O11-H23 46°; hydrogen bond O11-H···O7 1.97 Å	1.14
4	C1-O2-C3-O4 -1°; O2-C3-C5-C6 173°; O7-C8-C9-C10 -65°; C8-C9-C10-O11 -66°; C9-C10-O11-H23 170°	1.30
5	C1-O2-C3-O4 -1°; O2-C3-C5-C6 174°; O7-C8-C9-C10 -55°; C8-C9-C10-O11 -58°; C9-C10-O11-H23 84°	1.62

O=S(=O)(C1CCCCC1)[C@H]1CCCNCC1

conformer	shape	ΔE (kcal/mol)
1	O1-S2-C4-C5 59°; O1-S2-C10-C11 -164°; S2 on C4 axial	0.00
2	O1-S2-C4-C5 -63°; O1-S2-C10-C11 -61°; S2 on C4 axial	0.40
3	O1-S2-C4-C5 -64°; O1-S2-C10-C11 59°; S2 on C4 equatorial	0.83
4	O1-S2-C4-C5 35°; O1-S2-C10-C11 -55°; S2 on C4 equatorial	1.44
5	O1-S2-C4-C5 -142°; O1-S2-C10-C11 57°; S2 on C4 axial	1.80